Calculated geometry and vibrations of C=CC[C@@H](C=C)O/C=C/Br, C8H11BrO (isolated molecules, Å, at the energy minimum)

21
C8H11BrO
C -0.383 0.680 1.682
Br -1.990 -4.024 0.755
C -1.291 -1.543 -0.326
O -0.741 -0.321 -0.509
C 1.071 1.175 -0.283
H 0.327 0.948 2.456
H -2.050 1.323 2.783
H -0.612 -2.099 1.635
H 0.397 1.949 -0.652
H 0.982 1.652 -2.988
H 2.342 0.490 -3.454
H 0.873 -0.732 0.690
H -2.405 0.625 1.106
C -1.153 -2.337 0.736
H 2.635 -0.129 -1.127
C 1.883 0.605 -1.402
C -1.683 0.889 1.865
C 1.730 0.932 -2.682
H -1.890 -1.834 -1.176
C 0.231 0.119 0.432
H 1.726 1.635 0.460

Harmonic vibrations (cm^-1): 37, 64, 77, 101, 123, 140, 202, 219, 270, 333, 338, 363, 426, 550, 586, 658, 678, 750, 834, 856, 936, 941, 947, 950, 954, 1008, 1016, 1016, 1066, 1122, 1165, 1201, 1250, 1267, 1292, 1320, 1329, 1353, 1378, 1387, 1451, 1456, 1479, 1662, 1697, 1700, 2999, 3039, 3095, 3140, 3150, 3151, 3163, 3212, 3239, 3252, 3252
Zero-point energy: 106.7 kcal/mol
Entropy at 298.15 K (vibrations below 60 cm^-1 counted as 60): 458.0 J/(mol K)
Rotational constants (GHz): 1.580, 0.375, 0.321